Calculated isomers (isolated molecules, 298.15 K):

C12H18F2N2O2 (±0.3 kcal/mol):

isomer	relative enthalpy (kcal/mol)
O=C[C@H]1CCC[C@H](/N=N/[C@@H]2CC[C@@H](C(F)F)C2)O1	0.4
O=C[C@H]1CCC[C@H](/N=N/[C@@H]2CC[C@H](C(F)F)C2)O1	0.0

C11H14F3N4O5P (±0.3 kcal/mol):

isomer	relative enthalpy (kcal/mol)
CP(C)[C@](CO)(C(=O)O/C=N/O)[C@H](Oc1cnnnc1)C(F)(F)F	4.4
CP(C)[C@](CO)(C(=O)O/C=N/O)[C@@H](Oc1cnnnc1)C(F)(F)F	2.1
CP(C)[C@](CO)(C(=O)O/C=N\O)[C@H](Oc1cnnnc1)C(F)(F)F	1.8
CP(C)[C@](CO)(C(=O)O/C=N\O)[C@@H](Oc1cnnnc1)C(F)(F)F	0.0

C13H20N4O (±0.3 kcal/mol):

isomer	relative enthalpy (kcal/mol)
NN[C@H]1C[C@H]2CC[C@H](Oc3ccccn3)CN[C@@H]21	3.5
NN[C@H]1C[C@H]2CC[C@@H](Oc3ccccn3)CN[C@@H]21	2.7
NN[C@H]1C[C@H]2CC[C@@H](Oc3ccccn3)CN[C@H]21	1.3
NN[C@H]1C[C@H]2CC[C@H](Oc3ccccn3)CN[C@H]21	0.0

C4H12O2Si (±0.3 kcal/mol):

isomer	relative enthalpy (kcal/mol)
COCC[SiH2]OC	13.6
CCO[SiH2]CCO	0.0

C10H13F3O2 (±0.7 kcal/mol):

isomer	relative enthalpy (kcal/mol)
C=C[C@@H](C[C@@H](C=C)OC(F)(F)F)[C@H]1CO1	46.5
C=C[C@H](OC/C=C\C1CC1)OC(F)(F)F	46.0
C=C[C@H](CC(C)=O)OC/C=C/C(F)(F)F	25.9
C=C[C@H](C[C@@H](C=C)C(C)=O)OC(F)(F)F	16.1
C=C[C@H](CC(=O)O)C[C@@H](C=C)C(F)(F)F	0.0

C3H6N2O4 (±0.4 kcal/mol):

isomer	relative enthalpy (kcal/mol)
O=CN(CO)C[N+](=O)[O-]	14.9
NC(=O)COC[N+](=O)[O-]	13.5
COC(=O)[C@H](N)[N+](=O)[O-]	12.1
O=C(CO)NC[N+](=O)[O-]	8.9
NC(=O)[C@H](O)C[N+](=O)[O-]	0.0